Geometry and vibrations, computed (isolated molecules, Å, at the energy minimum)

CO[C@]12CCC[C@@]1(Cl)C[C@@H](Cl)O2, C8H12Cl2O2:

24
C8H12Cl2O2
H -1.4110 1.7935 -0.3976
H 1.6162 2.7708 2.0011
O 0.4985 1.2277 1.3488
C -0.7274 -0.7305 0.6450
H 0.6818 -1.5876 2.0058
H 0.6928 3.1273 0.5291
C 1.4423 -1.4526 0.0162
H -2.6423 -0.8941 -0.3212
C -1.5985 -1.0119 -0.5996
H -0.4361 -0.3719 -2.3178
H -0.0308 -2.7952 0.9142
H 2.4410 -1.6328 0.3986
H -2.0518 0.3285 -2.2720
H 0.0178 1.8478 -1.4516
C 1.2843 2.3718 1.0482
C -0.6229 1.1971 -0.8610
H -1.4585 -2.0308 -0.9536
H 2.1499 2.1035 0.4430
C -1.2028 0.0323 -1.6603
C 0.3248 -1.7729 0.9936
Cl -1.7585 -0.3941 2.0584
O 1.3026 -0.1147 -0.3470
Cl 1.3523 -2.4975 -1.4627
C 0.1363 0.4863 0.2424

Vibrational wavenumbers, cm⁻¹: 69, 102, 114, 158, 169, 193, 223, 274, 287, 320, 342, 397, 436, 466, 520, 576, 610, 672, 686, 766, 819, 853, 889, 900, 948, 974, 996, 1023, 1036, 1081, 1097, 1113, 1143, 1178, 1186, 1211, 1216, 1244, 1261, 1265, 1292, 1302, 1328, 1343, 1358, 1362, 1364, 1476, 1482, 1485, 1493, 1508, 1514, 1519, 3032, 3058, 3079, 3081, 3085, 3105, 3122, 3130, 3134, 3141, 3155, 3155
Zero-point energy: 514 kJ/mol
Entropy at 298.15 K (vibrations below 60 cm^-1 counted as 60): 441.9 J/(mol K)
Rotational constants (GHz): 0.966, 0.639, 0.555

C=C[C@H](OC/C=C\C(F)F)P(C)C, C9H15F2OP:

28
C9H15F2OP
H 2.0536 1.6812 -1.6503
F 1.8166 -1.4473 2.8213
O -0.8488 0.7664 -0.2702
F 0.5944 -0.7640 4.4968
P 0.5784 -0.0951 -2.4024
C 0.0006 -0.3166 -0.6472
H -1.6266 0.9482 -2.7069
C 0.9157 0.6922 2.7023
H -1.8968 1.5387 1.2593
H 0.4236 2.3654 1.5746
C 0.7099 -0.7135 3.1414
H 1.4507 1.9800 -3.2788
C -1.0372 0.1945 -3.2265
H 1.7867 1.1672 3.1364
H -1.6004 -0.7363 -3.2795
H 0.9129 -0.3123 -0.0370
C -0.1795 -2.6784 0.1572
H -0.1515 -1.2140 2.7089
H 0.4014 2.2977 -1.8773
C -1.0748 0.8358 1.1328
C 0.1426 1.3526 1.8392
H -1.6841 -1.6974 -0.9321
C 1.1674 1.6395 -2.2834
H -0.7096 -3.6180 0.2173
H -1.3981 -0.1340 1.5142
H -0.8465 0.5241 -4.2475
C -0.7001 -1.6296 -0.4801
H 0.7995 -2.6270 0.6174

Vibrational wavenumbers, cm⁻¹: 17, 37, 52, 62, 84, 101, 140, 163, 185, 203, 215, 229, 248, 276, 305, 353, 372, 412, 422, 492, 509, 575, 628, 649, 691, 728, 787, 790, 836, 889, 906, 942, 957, 964, 972, 993, 1013, 1023, 1030, 1079, 1092, 1139, 1150, 1165, 1249, 1265, 1299, 1310, 1317, 1324, 1341, 1358, 1376, 1401, 1460, 1464, 1466, 1472, 1476, 1485, 1511, 1682, 1724, 2998, 3034, 3037, 3052, 3104, 3122, 3124, 3132, 3133, 3138, 3140, 3154, 3161, 3184, 3236
Zero-point energy: 596 kJ/mol
Entropy at 298.15 K (vibrations below 60 cm^-1 counted as 60): 530.6 J/(mol K)
Rotational constants (GHz): 1.192, 0.357, 0.329

CCCC(OC)(OC)c1ccc(Cl)cc1, C12H17ClO2:

32
C12H17ClO2
H -2.8242 2.7173 -0.7930
C 0.5745 -0.9641 1.5704
H 1.9416 -2.2511 -3.1747
C 1.8970 1.3332 2.4050
H 2.0717 -0.4979 -3.2898
H -3.1097 -1.5384 0.9910
H -2.8480 1.0477 -1.3992
H 2.4171 2.2192 2.7374
O -1.3041 1.5867 -0.1131
H 0.6944 0.9755 -1.6707
C -2.2102 1.8990 -1.1584
H -3.2437 0.2273 0.8324
H -0.7334 0.1728 -2.3265
C -2.5537 -0.6058 0.9654
Cl 3.3408 0.0182 4.2705
H -2.0228 -0.4719 1.9084
C 0.2835 0.2545 0.9615
C 2.1672 0.1091 2.9998
O -1.6562 -0.7108 -0.1304
H 0.6069 -1.3096 -3.8355
C 0.9536 1.3990 1.3861
H 1.7339 -1.9878 3.0691
H -1.6867 2.2218 -2.0590
C 1.3873 -1.3191 -3.0742
H 1.5881 -1.2207 -0.9369
C 0.7912 -1.1790 -1.6803
C -0.6943 0.3166 -0.2004
H 0.7278 2.3477 0.9230
C 0.0201 0.1257 -1.5383
C 1.5112 -1.0445 2.5930
H 0.1200 -2.0141 -1.4767
H 0.0592 -1.8564 1.2440

Vibrational wavenumbers, cm⁻¹: 41, 60, 80, 91, 119, 125, 140, 159, 172, 203, 222, 248, 261, 275, 311, 332, 350, 377, 405, 421, 479, 515, 522, 638, 645, 678, 740, 755, 762, 847, 849, 863, 928, 967, 975, 993, 1001, 1035, 1069, 1085, 1115, 1119, 1122, 1138, 1154, 1180, 1186, 1193, 1197, 1220, 1225, 1263, 1307, 1312, 1324, 1328, 1356, 1404, 1417, 1426, 1471, 1476, 1480, 1499, 1503, 1508, 1508, 1516, 1518, 1528, 1529, 1621, 1646, 3028, 3033, 3035, 3035, 3050, 3079, 3094, 3099, 3103, 3113, 3115, 3139, 3145, 3196, 3204, 3213, 3219
Zero-point energy: 708 kJ/mol
Entropy at 298.15 K (vibrations below 60 cm^-1 counted as 60): 531.5 J/(mol K)
Rotational constants (GHz): 0.823, 0.298, 0.265